**Computed bond dissociation enthalpies (gas phase, 298.15 K, from a machine-learned potential, ±0.6 kcal/mol)**

OCC(Cl)c1ccc(C(F)(F)F)cc1:

| bond | radicals formed | bond dissociation enthalpy (kcal/mol) |
| --- | --- | --- |
| C-O | hydroxyl radical ([OH]) + [CH2]C(Cl)c1ccc(C(F)(F)F)cc1 | 95.5 |
| C-C | [CH2]O + FC(F)(F)c1ccc([CH]Cl)cc1 | 75.0 |
| C-Cl | OC[CH]c1ccc(C(F)(F)F)cc1 + chlorine atom ([Cl]) | 74.3 |
| C-C | OC[CH]Cl + FC(F)(F)c1cc[c]cc1 | 102.0 |
| C-C | OCC(Cl)c1cc[c]cc1 + F[C](F)F | 110.3 |
| C-F | OCC(Cl)c1ccc([C](F)F)cc1 + fluorine atom ([F]) | 118.7 |
| O-H | [O]CC(Cl)c1ccc(C(F)(F)F)cc1 + hydrogen atom ([H]) | 107.3 |
| C-H | O[CH]C(Cl)c1ccc(C(F)(F)F)cc1 + hydrogen atom ([H]) | 94.4 |
| C-H | OC[C](Cl)c1ccc(C(F)(F)F)cc1 + hydrogen atom ([H]) | 88.5 |
| C-H | OCC(Cl)c1[c]cc(C(F)(F)F)cc1 + hydrogen atom ([H]) | 113.7 |
| C-H | OCC(Cl)c1c[c]c(C(F)(F)F)cc1 + hydrogen atom ([H]) | 114.3 |

C=CC(OCC=COC)c1ccc(Cl)cc1:

| bond | radicals formed | bond dissociation enthalpy (kcal/mol) |
| --- | --- | --- |
| C-C | vinyl radical ([CH]=C) + COC=CCO[CH]c1ccc(Cl)cc1 | 85.0 |
| C-O | C=C[CH]c1ccc(Cl)cc1 + COC=CC[O] | 65.8 |
| C-O | C=CC([O])c1ccc(Cl)cc1 + [CH2]C=COC | 73.4 |
| C-C | [CH2]OC(C=C)c1ccc(Cl)cc1 + [CH]=COC | 100.2 |
| C-O | [CH]=CCOC(C=C)c1ccc(Cl)cc1 + methoxy radical (C[O]) | 101.9 |
| C-O | C=CC(OCC=C[O])c1ccc(Cl)cc1 + methyl radical ([CH3]) | 62.7 |
| C-C | C=C[CH]OCC=COC + Clc1cc[c]cc1 | 85.9 |
| C-Cl | C=CC(OCC=COC)c1cc[c]cc1 + chlorine atom ([Cl]) | 97.1 |
| C-H | [CH]=CC(OCC=COC)c1ccc(Cl)cc1 + hydrogen atom ([H]) | 111.7 |
| C-H | C=[C]C(OCC=COC)c1ccc(Cl)cc1 + hydrogen atom ([H]) | 110.0 |
| C-H | C=C[C](OCC=COC)c1ccc(Cl)cc1 + hydrogen atom ([H]) | 76.7 |
| C-H | C=CC(O[CH]C=COC)c1ccc(Cl)cc1 + hydrogen atom ([H]) | 84.0 |
| C-H | C=CC(OC[C]=COC)c1ccc(Cl)cc1 + hydrogen atom ([H]) | 111.0 |
| C-H | C=CC(OCC=[C]OC)c1ccc(Cl)cc1 + hydrogen atom ([H]) | 109.8 |
| C-H | [CH2]OC=CCOC(C=C)c1ccc(Cl)cc1 + hydrogen atom ([H]) | 98.9 |
| C-H | C=CC(OCC=COC)c1[c]cc(Cl)cc1 + hydrogen atom ([H]) | 113.0 |
| C-H | C=CC(OCC=COC)c1c[c]c(Cl)cc1 + hydrogen atom ([H]) | 114.4 |

NC(=O)C1CCC(CF)CC1:

| bond | radicals formed | bond dissociation enthalpy (kcal/mol) |
| --- | --- | --- |
| C-N | amino radical ([NH2]) + O=[C]C1CCC(CF)CC1 | 98.4 |
| C-C | N[C]=O + FCC1CC[CH]CC1 | 86.3 |
| C-C | NC(=O)C1CC[CH]CC1 + [CH2]F | 91.7 |
| C-F | [CH2]C1CCC(C(N)=O)CC1 + fluorine atom ([F]) | 113.1 |
| N-H | [NH]C(=O)C1CCC(CF)CC1 + hydrogen atom ([H]) | 111.8 |
| C-H | NC(=O)[C]1CCC(CF)CC1 + hydrogen atom ([H]) | 92.4 |
| C-H | NC(=O)C1[CH]CC(CF)CC1 + hydrogen atom ([H]) | 98.7 |
| C-H | NC(=O)C1C[CH]C(CF)CC1 + hydrogen atom ([H]) | 99.2 |
| C-H | NC(=O)C1CC[C](CF)CC1 + hydrogen atom ([H]) | 97.9 |
| C-H | NC(=O)C1CCC([CH]F)CC1 + hydrogen atom ([H]) | 99.8 |